## Reaction enthalpies from bond strengths (computed, gas phase, 298.15 K, bond dissociation enthalpies in kJ/mol, ±2 kJ/mol)

C=CC(Br)CCC(C)C + Br (hydrogen bromide) -> C=CC(Br)CCBr + CCC (propane); broken C-C in C=CC(Br)CCC(C)C 367, Br-H in Br (hydrogen bromide) 365; formed C-Br in C=CC(Br)CCBr 299, C-H in CCC (propane) 412; ΔH 732 - 711 = 21 kJ/mol

C=CC(Br)CCS(C)(=O)=O + OO (hydrogen peroxide) -> C=CC(O)Br + CS(=O)(=O)CCO; broken C-C in C=CC(Br)CCS(C)(=O)=O 315, O-O in OO (hydrogen peroxide) 210; formed C-O in C=CC(O)Br 344, C-O in CS(=O)(=O)CCO 397; ΔH 525 - 741 = -216 kJ/mol

C=CCC(Br)CCOC + Br (hydrogen bromide) -> C=CCC(Br)Br + CCOC; broken C-C in C=CCC(Br)CCOC 381, Br-H in Br (hydrogen bromide) 365; formed C-Br in C=CCC(Br)Br 277, C-H in CCOC 429; ΔH 746 - 706 = 40 kJ/mol

CC#CC(Br)CCN + N (ammonia) -> CC#CN + NCCCBr; broken C-C in CC#CC(Br)CCN 508, N-H in N (ammonia) 449; formed C-N in CC#CN 497, C-H in NCCCBr 413; ΔH 957 - 910 = 47 kJ/mol

CC#CCCC(C)Br + N (ammonia) -> CC(Br)CN + CC#CC; broken C-C in CC#CCCC(C)Br 322, N-H in N (ammonia) 449; formed C-N in CC(Br)CN 354, C-H in CC#CC 380; ΔH 771 - 734 = 37 kJ/mol